**Spiral of single atoms of Si, Si29, calculated**

Start (Å):
Si -0.65 1.22 0.03
Si -2.34 -0.07 0.03
Si -1.88 -2.42 -0.02
Si 0.17 -3.47 0.04
Si 2.51 -2.97 -0.03
Si 4.23 -1.46 0.06
Si 4.65 0.90 -0.07
Si 3.94 3.22 0.11
Si 2.20 4.83 0.10
Si 0.17 5.76 0.07
Si -2.34 5.58 0.01
Si -4.41 4.57 -0.04
Si -6.00 2.75 -0.02
Si -6.75 0.60 -0.06
Si -6.79 -1.84 -0.01
Si -5.98 -4.14 -0.06
Si -4.62 -5.88 0.01
Si -2.69 -7.37 0.11
Si -0.25 -8.01 0.02
Si 2.00 -8.04 -0.02
Si 4.34 -7.27 -0.06
Si 6.27 -5.94 -0.07
Si 7.90 -4.17 -0.05
Si 8.90 -1.93 -0.04
Si 9.14 0.41 -0.04
Si 9.03 2.71 -0.04
Si 8.14 4.95 0.05
Si 6.84 6.89 -0.04
Si 5.02 8.59 -0.02

Relaxed: Si29
Energy released: 3989 kJ/mol, ±2%

Relaxed positions (Å):
Si (0.64, 0.84, -3.42); Si (-1.53, 0.54, -2.39); Si (0.83, -0.87, -1.90); Si (2.59, -1.51, -0.46); Si (3.69, -3.46, 0.09); Si (4.16, -2.98, 2.36); Si (5.04, -0.83, 1.81); Si (3.26, 0.31, 0.81); Si (1.32, 1.80, -1.33); Si (-0.20, 3.71, -1.20); Si (-1.33, 3.24, 1.07); Si (-2.28, 2.46, -1.33); Si (-3.42, 2.12, 0.75); Si (-1.87, 0.43, 0.14); Si (-2.40, -1.78, -0.53); Si (-2.72, -1.47, -2.84); Si (-0.76, -2.62, -2.19); Si (-1.23, -3.84, -0.14); Si (0.22, -2.05, 0.17); Si (1.47, -0.93, 1.88); Si (4.90, -4.84, -1.26); Si (5.76, -4.50, 0.83); Si (5.92, -4.39, 3.14); Si (6.78, -2.53, 2.05); Si (7.25, -0.36, 1.55); Si (3.22, 2.50, -0.12); Si (1.12, 3.06, 1.01); Si (-0.03, 5.12, 0.77); Si (0.33, 0.81, 0.61)